**Tautomers (computed, isolated molecules, 298.15 K, ±1.2 to 3 kJ/mol)**

{"tautomer_a": "CC(=O)C(N)=O", "tautomer_b": "CC(=O)C(=N)O", "delta_h_a_to_b_kj_per_mol": 46, "delta_g_a_to_b_kj_per_mol": 48}
{"tautomer_a": "CC(=O)C(N)=O", "tautomer_b": "C=C(O)C(N)=O", "delta_h_a_to_b_kj_per_mol": 36, "delta_g_a_to_b_kj_per_mol": 38}
{"tautomer_a": "CC(=O)C(N)=O", "tautomer_b": "C=C(O)C(=N)O", "delta_h_a_to_b_kj_per_mol": 92, "delta_g_a_to_b_kj_per_mol": 95}
{"tautomer_a": "CC(=O)CB(O)O", "tautomer_b": "C=C(O)CB(O)O", "delta_h_a_to_b_kj_per_mol": 58, "delta_g_a_to_b_kj_per_mol": 60}
{"tautomer_a": "CC(=O)CB(O)O", "tautomer_b": "CC(O)=CB(O)O", "delta_h_a_to_b_kj_per_mol": 27, "delta_g_a_to_b_kj_per_mol": 29}
{"tautomer_a": "CC(=O)CC(=O)C#N", "tautomer_b": "CC(=O)C=C(O)C#N", "delta_h_a_to_b_kj_per_mol": -24, "delta_g_a_to_b_kj_per_mol": -19}
{"tautomer_a": "CC(=O)CC(=O)C#N", "tautomer_b": "C=C(O)C=C(O)C#N", "delta_h_a_to_b_kj_per_mol": 40, "delta_g_a_to_b_kj_per_mol": 46}
{"tautomer_a": "CC(=O)CC(=O)C#N", "tautomer_b": "C=C(O)CC(=O)C#N", "delta_h_a_to_b_kj_per_mol": 42, "delta_g_a_to_b_kj_per_mol": 45}
{"tautomer_a": "CC(=O)CC(=O)C#N", "tautomer_b": "CC(O)=CC(=O)C#N", "delta_h_a_to_b_kj_per_mol": -25, "delta_g_a_to_b_kj_per_mol": -18}
{"tautomer_a": "CC(=O)CC(=O)CC1CC1", "tautomer_b": "CC(=O)C=C(O)CC1CC1", "delta_h_a_to_b_kj_per_mol": -14, "delta_g_a_to_b_kj_per_mol": -11}
{"tautomer_a": "CC(=O)CC(=O)CC1CC1", "tautomer_b": "CC(=O)CC(O)=CC1CC1", "delta_h_a_to_b_kj_per_mol": 33, "delta_g_a_to_b_kj_per_mol": 35}
{"tautomer_a": "CC(=O)CC(=O)CC1CC1", "tautomer_b": "C=C(O)CC(O)=CC1CC1", "delta_h_a_to_b_kj_per_mol": 82, "delta_g_a_to_b_kj_per_mol": 87}
{"tautomer_a": "CC(=O)CC(=O)CC1CC1", "tautomer_b": "C=C(O)CC(=O)CC1CC1", "delta_h_a_to_b_kj_per_mol": 45, "delta_g_a_to_b_kj_per_mol": 49}
{"tautomer_a": "CC(=O)CC(=O)CS(C)(=O)=O", "tautomer_b": "CC(=O)C=C(O)CS(C)(=O)=O", "delta_h_a_to_b_kj_per_mol": -9, "delta_g_a_to_b_kj_per_mol": -10}
{"tautomer_a": "CC(=O)CC(=O)CS(C)(=O)=O", "tautomer_b": "C=C(O)CC(O)=CS(C)(=O)=O", "delta_h_a_to_b_kj_per_mol": 66, "delta_g_a_to_b_kj_per_mol": 67}
{"tautomer_a": "CC(=O)CC(=O)CS(C)(=O)=O", "tautomer_b": "CC(O)=CC(=O)CS(C)(=O)=O", "delta_h_a_to_b_kj_per_mol": -12, "delta_g_a_to_b_kj_per_mol": -11}
{"tautomer_a": "CC(=O)CC(=O)CS(C)(=O)=O", "tautomer_b": "CC(O)=CC(O)=CS(C)(=O)=O", "delta_h_a_to_b_kj_per_mol": 24, "delta_g_a_to_b_kj_per_mol": 27}
{"tautomer_a": "CC(=O)CC(=O)S", "tautomer_b": "CC(O)=CC(O)=S", "delta_h_a_to_b_kj_per_mol": -4, "delta_g_a_to_b_kj_per_mol": 3}
{"tautomer_a": "CC(=O)CC(=O)S", "tautomer_b": "CC(O)=CC(=O)S", "delta_h_a_to_b_kj_per_mol": -15, "delta_g_a_to_b_kj_per_mol": -10}
{"tautomer_a": "CC(=O)CC(=O)S", "tautomer_b": "C=C(O)CC(O)=S", "delta_h_a_to_b_kj_per_mol": 62, "delta_g_a_to_b_kj_per_mol": 66}
{"tautomer_a": "CC(=O)CC(=O)S", "tautomer_b": "CC(=O)C=C(O)S", "delta_h_a_to_b_kj_per_mol": 7, "delta_g_a_to_b_kj_per_mol": 9}
{"tautomer_a": "CC(=O)CC(=O)[Si](C)(C)C", "tautomer_b": "C=C(O)CC(=O)[Si](C)(C)C", "delta_h_a_to_b_kj_per_mol": 46, "delta_g_a_to_b_kj_per_mol": 49}
{"tautomer_a": "CC(=O)CC(=O)[Si](C)(C)C", "tautomer_b": "C=C(O)C=C(O)[Si](C)(C)C", "delta_h_a_to_b_kj_per_mol": 53, "delta_g_a_to_b_kj_per_mol": 56}
{"tautomer_a": "CC(=O)CC(=O)[Si](C)(C)C", "tautomer_b": "CC(O)=CC(=O)[Si](C)(C)C", "delta_h_a_to_b_kj_per_mol": -14, "delta_g_a_to_b_kj_per_mol": -11}
{"tautomer_a": "CC(=O)CC(=O)[Si](C)(C)C", "tautomer_b": "CC(=O)C=C(O)[Si](C)(C)C", "delta_h_a_to_b_kj_per_mol": -25, "delta_g_a_to_b_kj_per_mol": -23}
{"tautomer_a": "CC(=O)CC(=O)c1ccc(C(F)(F)F)cc1", "tautomer_b": "C=C(O)CC(=O)c1ccc(C(F)(F)F)cc1", "delta_h_a_to_b_kj_per_mol": 48, "delta_g_a_to_b_kj_per_mol": 51}
{"tautomer_a": "CC(=O)CC(=O)c1ccc(C(F)(F)F)cc1", "tautomer_b": "CC(=O)C=C(O)c1ccc(C(F)(F)F)cc1", "delta_h_a_to_b_kj_per_mol": -14, "delta_g_a_to_b_kj_per_mol": -12}
{"tautomer_a": "CC(=O)CC(=O)c1ccc(C(F)(F)F)cc1", "tautomer_b": "C=C(O)C=C(O)c1ccc(C(F)(F)F)cc1", "delta_h_a_to_b_kj_per_mol": 61, "delta_g_a_to_b_kj_per_mol": 64}
{"tautomer_a": "CC(=O)CC(=O)c1ccc(C(F)(F)F)cc1", "tautomer_b": "CC(O)=CC(=O)c1ccc(C(F)(F)F)cc1", "delta_h_a_to_b_kj_per_mol": -15, "delta_g_a_to_b_kj_per_mol": -11}
{"tautomer_a": "CC(=O)CC(N)=O", "tautomer_b": "CC(=O)CC(=N)O", "delta_h_a_to_b_kj_per_mol": 53, "delta_g_a_to_b_kj_per_mol": 55}
{"tautomer_a": "CC(=O)CC(N)=O", "tautomer_b": "C=C(O)CC(=N)O", "delta_h_a_to_b_kj_per_mol": 102, "delta_g_a_to_b_kj_per_mol": 104}
{"tautomer_a": "CC(=O)CC(N)=O", "tautomer_b": "C=C(O)C=C(N)O", "delta_h_a_to_b_kj_per_mol": 117, "delta_g_a_to_b_kj_per_mol": 120}
{"tautomer_a": "CC(=O)CC(N)=O", "tautomer_b": "C=C(O)CC(N)=O", "delta_h_a_to_b_kj_per_mol": 44, "delta_g_a_to_b_kj_per_mol": 47}
{"tautomer_a": "CC(=O)CCC(=O)CCO", "tautomer_b": "CC(O)=CCC(O)=CCO", "delta_h_a_to_b_kj_per_mol": 94, "delta_g_a_to_b_kj_per_mol": 93}
{"tautomer_a": "CC(=O)CCC(=O)CCO", "tautomer_b": "C=C(O)CCC(=O)CCO", "delta_h_a_to_b_kj_per_mol": 63, "delta_g_a_to_b_kj_per_mol": 62}
{"tautomer_a": "CC(=O)CCC(=O)CCO", "tautomer_b": "CC(=O)CCC(O)=CCO", "delta_h_a_to_b_kj_per_mol": 56, "delta_g_a_to_b_kj_per_mol": 52}
{"tautomer_a": "CC(=O)CCC(=O)CCO", "tautomer_b": "CC(O)=CC=C(O)CCO", "delta_h_a_to_b_kj_per_mol": 78, "delta_g_a_to_b_kj_per_mol": 79}
{"tautomer_a": "CC(=O)CCC(=O)c1ccc(C#N)cc1", "tautomer_b": "C=C(O)CCC(=O)c1ccc(C#N)cc1", "delta_h_a_to_b_kj_per_mol": 52, "delta_g_a_to_b_kj_per_mol": 55}
{"tautomer_a": "CC(=O)CCC(=O)c1ccc(C#N)cc1", "tautomer_b": "CC(O)=CC=C(O)c1ccc(C#N)cc1", "delta_h_a_to_b_kj_per_mol": 65, "delta_g_a_to_b_kj_per_mol": 67}
{"tautomer_a": "CC(=O)CCC(=O)c1ccc(C#N)cc1", "tautomer_b": "CC(=O)CC=C(O)c1ccc(C#N)cc1", "delta_h_a_to_b_kj_per_mol": 34, "delta_g_a_to_b_kj_per_mol": 36}
{"tautomer_a": "CC(=O)CCC(=O)c1ccc(C#N)cc1", "tautomer_b": "C=C(O)CC=C(O)c1ccc(C#N)cc1", "delta_h_a_to_b_kj_per_mol": 88, "delta_g_a_to_b_kj_per_mol": 91}
{"tautomer_a": "CC(=O)CCC(=O)c1ccccc1", "tautomer_b": "CC(=O)CC=C(O)c1ccccc1", "delta_h_a_to_b_kj_per_mol": 39, "delta_g_a_to_b_kj_per_mol": 41}
{"tautomer_a": "CC(=O)CCC(=O)c1ccccc1", "tautomer_b": "C=C(O)CC=C(O)c1ccccc1", "delta_h_a_to_b_kj_per_mol": 95, "delta_g_a_to_b_kj_per_mol": 97}
{"tautomer_a": "CC(=O)CCC(=O)c1ccccc1", "tautomer_b": "CC(O)=CCC(=O)c1ccccc1", "delta_h_a_to_b_kj_per_mol": 39, "delta_g_a_to_b_kj_per_mol": 42}
{"tautomer_a": "CC(=O)CCC(=O)c1ccccc1", "tautomer_b": "CC(O)=CC=C(O)c1ccccc1", "delta_h_a_to_b_kj_per_mol": 69, "delta_g_a_to_b_kj_per_mol": 71}